## Enthalpies of isomers (calculated, gas phase, 298.15 K)

### C8H14OS (±1.9 kJ/mol)

isomer	ΔH relative to the lowest isomer listed (kJ/mol)
CC[C@H]1C[C@@H](S)CCC1=O	0
CS[C@H]1C[C@H](C)CCC1=O	3
CC[C@H]1CCC(=O)[C@@H](S)C1	4
CS[C@H]1CCC(=O)[C@H](C)C1	6
C1CC[C@H]2OCS[C@H]2CC1	52
C1C[C@H]2CSC[C@@H]2CCO1	59

### C10H19N3O (±1 kJ/mol)

isomer	ΔH relative to the lowest isomer listed (kJ/mol)
C1CN[C@H]2C[C@H]3NCNC[C@H]3O[C@@H]2C1	0
C1CN[C@H]2C[C@H]3NCNC[C@@H]3O[C@H]2C1	3
C1CN[C@H]2C[C@@H]3NCNC[C@H]3O[C@H]2C1	13
C1CN[C@H]2C[C@H]3NCNC[C@H]3O[C@H]2C1	14

### C14H27N3O2 (±1.2 kJ/mol)

isomer	ΔH relative to the lowest isomer listed (kJ/mol)
CC(=O)N[C@H]1CCC[C@H](OC2(N)CCNCC2)CC1	0
CC(=O)N[C@H]1CCC[C@@H](OC2(N)CCNCC2)CC1	0

### C13H23F3N2OS (±1.3 kJ/mol)

isomer	ΔH relative to the lowest isomer listed (kJ/mol)
CC(C)(C)[C@H]1C[C@H](NN)[C@@H]2S[C@@H](OC(F)(F)F)CC[C@@H]21	0
CC(C)(C)[C@H]1C[C@H](NN)[C@@H]2S[C@H](OC(F)(F)F)CC[C@@H]21	9
CC(C)(C)[C@H]1C[C@@H](NN)[C@H]2S[C@H](OC(F)(F)F)CC[C@H]21	21
CC(C)(C)[C@H]1C[C@H](NN)[C@@H]2S[C@H](OC(F)(F)F)CC[C@H]21	28

### C5H5NO2 (±0.8 kJ/mol)

isomer	ΔH relative to the lowest isomer listed (kJ/mol)
C#C/C=N/C(=O)CO	0
C#C/C=N\C(=O)CO	1

### C7H9BrO (±1.7 kJ/mol)

isomer	ΔH relative to the lowest isomer listed (kJ/mol)
BrCCCc1ccco1	0
CC(=O)CC1=C[C@H](Br)C1	84
O=C[C@H](/C=C\Br)C1CC1	128
C#CCC[C@H](Br)CC=O	138

### C11H15NOS (±3 kJ/mol)

isomer	ΔH relative to the lowest isomer listed (kJ/mol)
SN1CCO[C@H](Cc2ccccc2)C1	0
C=C[C@H](O/C=C\c1cccs1)N(C)C	109

### C17H28N2O2S2 (±1.4 kJ/mol)

isomer	ΔH relative to the lowest isomer listed (kJ/mol)
O=[N+]([O-])[C@H]1C[C@H]2CC[C@H]3C[C@@H](CS[C@@H]4CCCSCC4)[C@@H]3[C@H]2N1	0
O=[N+]([O-])[C@H]1C[C@H]2CC[C@@H]3C[C@H](CS[C@@H]4CCCSCC4)[C@H]3[C@H]2N1	4
O=[N+]([O-])[C@H]1C[C@H]2CC[C@@H]3C[C@@H](CS[C@@H]4CCCSCC4)[C@H]3[C@H]2N1	8
O=[N+]([O-])[C@H]1C[C@H]2CC[C@@H]3C[C@@H](CS[C@H]4CCCSCC4)[C@H]3[C@@H]2N1	10